Conformers (computed, gas phase, atoms numbered as in the SMILES, hydrogens last, ±0.1 kcal/mol)

**CCO[C@]1(CO)CC[C@H](COC(C)C)NC1**

{"conformer": "1", "shape": "C1-C2-O3-C4 173°; C2-O3-C4-C5 -80°; O3-C4-C5-O6 -50°; C4-C5-O6-H24 39°; C8-C9-C10-O11 178°; O3 on C4 axial; C5 on C4 equatorial; C10 on C9 equatorial; hydrogen bond O6-H···O3 2.17 Å", "energy_above_the_lowest_kcal_per_mol": 0.00}
{"conformer": "2", "shape": "C1-C2-O3-C4 171°; C2-O3-C4-C5 167°; O3-C4-C5-O6 55°; C4-C5-O6-H24 -49°; C8-C9-C10-O11 179°; O3 on C4 axial; C5 on C4 equatorial; C10 on C9 equatorial; hydrogen bond O6-H···O3 2.17 Å", "energy_above_the_lowest_kcal_per_mol": 2.42}
{"conformer": "3", "shape": "C1-C2-O3-C4 -107°; C2-O3-C4-C5 -66°; O3-C4-C5-O6 -50°; C4-C5-O6-H24 34°; C8-C9-C10-O11 -66°; O3 on C4 axial; C5 on C4 equatorial; C10 on C9 equatorial; hydrogen bond O6-H···O3 2.19 Å", "energy_above_the_lowest_kcal_per_mol": 2.78}
{"conformer": "4", "shape": "C1-C2-O3-C4 174°; C2-O3-C4-C5 -83°; O3-C4-C5-O6 -179°; C4-C5-O6-H24 75°; C8-C9-C10-O11 65°; O3 on C4 axial; C5 on C4 equatorial; C10 on C9 equatorial", "energy_above_the_lowest_kcal_per_mol": 5.54}
{"conformer": "5", "shape": "C1-C2-O3-C4 177°; C2-O3-C4-C5 -150°; O3-C4-C5-O6 -176°; C4-C5-O6-H24 84°; C8-C9-C10-O11 180°; O3 on C4 axial; C5 on C4 equatorial; C10 on C9 equatorial", "energy_above_the_lowest_kcal_per_mol": 5.57}

**CCO[C@]1(CO)CCCc2[nH]ccc21**

{"conformer": "1", "shape": "C1-C2-O3-C4 161°; C2-O3-C4-C5 -178°; O3-C4-C5-O6 -57°; C4-C5-O6-H22 50°; hydrogen bond O6-H···O3 2.20 Å", "energy_above_the_lowest_kcal_per_mol": 0.00}
{"conformer": "2", "shape": "C1-C2-O3-C4 176°; C2-O3-C4-C5 -78°; O3-C4-C5-O6 -50°; C4-C5-O6-H22 38°; hydrogen bond O6-H···O3 2.16 Å", "energy_above_the_lowest_kcal_per_mol": 0.38}
{"conformer": "3", "shape": "C1-C2-O3-C4 175°; C2-O3-C4-C5 -84°; O3-C4-C5-O6 179°; C4-C5-O6-H22 -55°", "energy_above_the_lowest_kcal_per_mol": 1.26}
{"conformer": "4", "shape": "C1-C2-O3-C4 162°; C2-O3-C4-C5 -177°; O3-C4-C5-O6 56°; C4-C5-O6-H22 -50°; hydrogen bond O6-H···O3 2.19 Å", "energy_above_the_lowest_kcal_per_mol": 1.63}
{"conformer": "5", "shape": "C1-C2-O3-C4 168°; C2-O3-C4-C5 -72°; O3-C4-C5-O6 -46°; C4-C5-O6-H22 33°; hydrogen bond O6-H···O3 2.12 Å", "energy_above_the_lowest_kcal_per_mol": 2.49}

**CCO[C@]1(CSc2ccccc2)C[C@H](C(N)=O)CCS1**

{"conformer": "1", "shape": "C1-C2-O3-C4 164°; C2-O3-C4-C5 172°; O3-C4-C5-S6 -64°; C4-C5-S6-C7 -98°; C5-S6-C7-C8 -46°; O3 on C4 equatorial; C5 on C4 axial; C15 on C14 equatorial", "energy_above_the_lowest_kcal_per_mol": 0.00}
{"conformer": "2", "shape": "C1-C2-O3-C4 -166°; C2-O3-C4-C5 -50°; O3-C4-C5-S6 -53°; C4-C5-S6-C7 -99°; C5-S6-C7-C8 135°", "energy_above_the_lowest_kcal_per_mol": 1.82}
{"conformer": "3", "shape": "C1-C2-O3-C4 -166°; C2-O3-C4-C5 -65°; O3-C4-C5-S6 -172°; C4-C5-S6-C7 -94°; C5-S6-C7-C8 -64°; O3 on C4 axial; C5 on C4 equatorial; C15 on C14 axial", "energy_above_the_lowest_kcal_per_mol": 2.12}
{"conformer": "4", "shape": "C1-C2-O3-C4 155°; C2-O3-C4-C5 174°; O3-C4-C5-S6 174°; C4-C5-S6-C7 89°; C5-S6-C7-C8 -155°; O3 on C4 equatorial; C5 on C4 axial; C15 on C14 equatorial", "energy_above_the_lowest_kcal_per_mol": 2.87}
{"conformer": "5", "shape": "C1-C2-O3-C4 -167°; C2-O3-C4-C5 -51°; O3-C4-C5-S6 -52°; C4-C5-S6-C7 -82°; C5-S6-C7-C8 -44°", "energy_above_the_lowest_kcal_per_mol": 4.16}

**CCO[C@]1(Cl)C[C@H](C(F)F)CCCN1**

{"conformer": "1", "shape": "C1-C2-O3-C4 -170°; C2-O3-C4-Cl5 67°; C6-C7-C8-F9 180°", "energy_above_the_lowest_kcal_per_mol": 0.00}
{"conformer": "2", "shape": "C1-C2-O3-C4 165°; C2-O3-C4-Cl5 -72°; C6-C7-C8-F9 -65°", "energy_above_the_lowest_kcal_per_mol": 0.67}
{"conformer": "3", "shape": "C1-C2-O3-C4 -164°; C2-O3-C4-Cl5 67°; C6-C7-C8-F9 55°", "energy_above_the_lowest_kcal_per_mol": 0.84}
{"conformer": "4", "shape": "C1-C2-O3-C4 65°; C2-O3-C4-Cl5 37°; C6-C7-C8-F9 64°", "energy_above_the_lowest_kcal_per_mol": 1.96}
{"conformer": "5", "shape": "C1-C2-O3-C4 -167°; C2-O3-C4-Cl5 67°; C6-C7-C8-F9 -63°", "energy_above_the_lowest_kcal_per_mol": 2.83}

**CCO[C@]1(Cl)CS1**

{"conformer": "1", "shape": "C1-C2-O3-C4 -179°; C2-O3-C4-Cl5 -71°", "energy_above_the_lowest_kcal_per_mol": 0.00}
{"conformer": "2", "shape": "C1-C2-O3-C4 175°; C2-O3-C4-Cl5 68°", "energy_above_the_lowest_kcal_per_mol": 2.97}

**CCO[C@]1(Cl)SCC[C@@H](NC(=O)Nc2ccc3nncnc3c2)S1**

{"conformer": "1", "shape": "C1-C2-O3-C4 163°; C2-O3-C4-Cl5 -65°; C8-C9-N10-C11 -153°; C9-N10-C11-O12 157°; N10-C11-N13-C14 180°; O3 on C4 axial; Cl5 on C4 equatorial; N10 on C9 equatorial", "energy_above_the_lowest_kcal_per_mol": 0.00}
{"conformer": "2", "shape": "C1-C2-O3-C4 174°; C2-O3-C4-Cl5 -65°; C8-C9-N10-C11 -98°; C9-N10-C11-O12 -4°; N10-C11-N13-C14 179°; O3 on C4 axial; Cl5 on C4 equatorial; N10 on C9 equatorial", "energy_above_the_lowest_kcal_per_mol": 0.57}
{"conformer": "3", "shape": "C1-C2-O3-C4 -173°; C2-O3-C4-Cl5 65°; C8-C9-N10-C11 -84°; C9-N10-C11-O12 -7°; N10-C11-N13-C14 -177°; O3 on C4 axial; Cl5 on C4 equatorial; N10 on C9 equatorial", "energy_above_the_lowest_kcal_per_mol": 0.65}
{"conformer": "4", "shape": "C1-C2-O3-C4 -175°; C2-O3-C4-Cl5 64°; C8-C9-N10-C11 -143°; C9-N10-C11-O12 11°; N10-C11-N13-C14 -5°; O3 on C4 axial; Cl5 on C4 equatorial; N10 on C9 equatorial", "energy_above_the_lowest_kcal_per_mol": 1.21}
{"conformer": "5", "shape": "C1-C2-O3-C4 -173°; C2-O3-C4-Cl5 -59°; C8-C9-N10-C11 -158°; C9-N10-C11-O12 14°; N10-C11-N13-C14 -178°", "energy_above_the_lowest_kcal_per_mol": 2.13}